Reaction enthalpies from bond strengths, computed (gas phase, 298.15 K, bond dissociation enthalpies in kcal/mol, machine-learned potential, ±0.5 kcal/mol)

CC(C)(C)C(=O)C1CC1 + hydrogen sulfide (S) → mercaptocyclopropane (SC1CC1) + CC(C)(C)C=O
Broken: C-C in CC(C)(C)C(=O)C1CC1 94.3, S-H in hydrogen sulfide (S) 90.9
Formed: C-S in mercaptocyclopropane (SC1CC1) 83.5, C-H in CC(C)(C)C=O 89.1
ΔH = 185.2 - 172.6 = 12.6 kcal/mol